**Bond strengths (calculated, isolated molecules, 298.15 K, some bonds left out, ±0.5 kcal/mol)**

CSc1cc(SC)c(SC)o1

{"bond": "C-H", "radicals_formed": "CSc1[c]c(SC)c(SC)o1 + [H]", "bond_dissociation_enthalpy_kcal_per_mol": 119.8}
{"bond": "C-H", "radicals_formed": "[CH2]Sc1cc(SC)c(SC)o1 + [H]", "bond_dissociation_enthalpy_kcal_per_mol": 95.7}
{"bond": "C-H", "radicals_formed": "[CH2]Sc1oc(SC)cc1SC + [H]", "bond_dissociation_enthalpy_kcal_per_mol": 95.0}
{"bond": "C-S", "radicals_formed": "CSc1[c]oc(SC)c1 + C[S]", "bond_dissociation_enthalpy_kcal_per_mol": 94.3}
{"bond": "C-H", "radicals_formed": "[CH2]Sc1cc(SC)oc1SC + [H]", "bond_dissociation_enthalpy_kcal_per_mol": 94.2}
{"bond": "C-S", "radicals_formed": "C[S] + CSc1c[c]oc1SC", "bond_dissociation_enthalpy_kcal_per_mol": 92.8}
{"bond": "C-S", "radicals_formed": "CSc1[c]cc(SC)o1 + C[S]", "bond_dissociation_enthalpy_kcal_per_mol": 92.5}
{"bond": "C-S", "radicals_formed": "CSc1cc([S])c(SC)o1 + [CH3]", "bond_dissociation_enthalpy_kcal_per_mol": 61.7}
{"bond": "C-S", "radicals_formed": "[CH3] + CSc1cc([S])oc1SC", "bond_dissociation_enthalpy_kcal_per_mol": 57.1}
{"bond": "C-S", "radicals_formed": "CSc1cc(SC)c([S])o1 + [CH3]", "bond_dissociation_enthalpy_kcal_per_mol": 54.5}

CSc1cc([N+](=O)[O-])oc1C

{"bond": "C-H", "radicals_formed": "CSc1[c]c([N+](=O)[O-])oc1C + [H]", "bond_dissociation_enthalpy_kcal_per_mol": 122.3}
{"bond": "C-C", "radicals_formed": "CSc1[c]oc([N+](=O)[O-])c1 + [CH3]", "bond_dissociation_enthalpy_kcal_per_mol": 116.3}
{"bond": "C-H", "radicals_formed": "[CH2]Sc1cc([N+](=O)[O-])oc1C + [H]", "bond_dissociation_enthalpy_kcal_per_mol": 95.0}
{"bond": "C-S", "radicals_formed": "C[S] + Cc1[c]cc([N+](=O)[O-])o1", "bond_dissociation_enthalpy_kcal_per_mol": 93.2}
{"bond": "C-H", "radicals_formed": "[CH2]c1oc([N+](=O)[O-])cc1SC + [H]", "bond_dissociation_enthalpy_kcal_per_mol": 84.5}
{"bond": "C-S", "radicals_formed": "[CH3] + Cc1oc([N+](=O)[O-])cc1[S]", "bond_dissociation_enthalpy_kcal_per_mol": 65.5}

CSc1ccoc1C(F)(F)F

{"bond": "C-H", "radicals_formed": "CSc1c[c]oc1C(F)(F)F + [H]", "bond_dissociation_enthalpy_kcal_per_mol": 120.0}
{"bond": "C-H", "radicals_formed": "CSc1[c]coc1C(F)(F)F + [H]", "bond_dissociation_enthalpy_kcal_per_mol": 119.5}
{"bond": "C-F", "radicals_formed": "CSc1ccoc1[C](F)F + [F]", "bond_dissociation_enthalpy_kcal_per_mol": 116.4}
{"bond": "C-C", "radicals_formed": "CSc1[c]occ1 + F[C](F)F", "bond_dissociation_enthalpy_kcal_per_mol": 114.1}
{"bond": "C-H", "radicals_formed": "[CH2]Sc1ccoc1C(F)(F)F + [H]", "bond_dissociation_enthalpy_kcal_per_mol": 94.0}
{"bond": "C-S", "radicals_formed": "C[S] + FC(F)(F)c1[c]cco1", "bond_dissociation_enthalpy_kcal_per_mol": 91.3}
{"bond": "C-S", "radicals_formed": "[CH3] + FC(F)(F)c1occc1[S]", "bond_dissociation_enthalpy_kcal_per_mol": 66.9}

CSc1coc(S(C)(=O)=O)c1

{"bond": "C-H", "radicals_formed": "CSc1[c]c(S(C)(=O)=O)oc1 + [H]", "bond_dissociation_enthalpy_kcal_per_mol": 122.0}
{"bond": "C-H", "radicals_formed": "CSc1[c]oc(S(C)(=O)=O)c1 + [H]", "bond_dissociation_enthalpy_kcal_per_mol": 120.8}
{"bond": "C-H", "radicals_formed": "[CH2]S(=O)(=O)c1cc(SC)co1 + [H]", "bond_dissociation_enthalpy_kcal_per_mol": 104.2}
{"bond": "C-H", "radicals_formed": "[CH2]Sc1coc(S(C)(=O)=O)c1 + [H]", "bond_dissociation_enthalpy_kcal_per_mol": 95.0}
{"bond": "C-S", "radicals_formed": "C[S] + CS(=O)(=O)c1c[c]co1", "bond_dissociation_enthalpy_kcal_per_mol": 92.6}
{"bond": "C-S", "radicals_formed": "CSc1c[c]oc1 + C[S](=O)=O", "bond_dissociation_enthalpy_kcal_per_mol": 85.6}
{"bond": "C-S", "radicals_formed": "CSc1coc([S](=O)=O)c1 + [CH3]", "bond_dissociation_enthalpy_kcal_per_mol": 73.5}
{"bond": "C-S", "radicals_formed": "[CH3] + CS(=O)(=O)c1cc([S])co1", "bond_dissociation_enthalpy_kcal_per_mol": 66.6}

CSc1oc(C(C)C)cc1CN

{"bond": "C-H", "radicals_formed": "CSc1oc(C(C)C)[c]c1CN + [H]", "bond_dissociation_enthalpy_kcal_per_mol": 119.0}
{"bond": "C-C", "radicals_formed": "CSc1o[c]cc1CN + C[CH]C", "bond_dissociation_enthalpy_kcal_per_mol": 110.1}
{"bond": "C-C", "radicals_formed": "CSc1[c]cc(C(C)C)o1 + [CH2]N", "bond_dissociation_enthalpy_kcal_per_mol": 103.2}
{"bond": "C-H", "radicals_formed": "[CH2]C(C)c1cc(CN)c(SC)o1 + [H]", "bond_dissociation_enthalpy_kcal_per_mol": 102.4}
{"bond": "N-H", "radicals_formed": "CSc1oc(C(C)C)cc1C[NH] + [H]", "bond_dissociation_enthalpy_kcal_per_mol": 100.6}
{"bond": "C-H", "radicals_formed": "[CH2]Sc1oc(C(C)C)cc1CN + [H]", "bond_dissociation_enthalpy_kcal_per_mol": 95.6}
{"bond": "C-S", "radicals_formed": "C[S] + CC(C)c1cc(CN)[c]o1", "bond_dissociation_enthalpy_kcal_per_mol": 94.9}
{"bond": "C-H", "radicals_formed": "CSc1oc([C](C)C)cc1CN + [H]", "bond_dissociation_enthalpy_kcal_per_mol": 82.2}
{"bond": "C-H", "radicals_formed": "CSc1oc(C(C)C)cc1[CH]N + [H]", "bond_dissociation_enthalpy_kcal_per_mol": 81.7}
{"bond": "C-C", "radicals_formed": "C[CH]c1cc(CN)c(SC)o1 + [CH3]", "bond_dissociation_enthalpy_kcal_per_mol": 73.8}
{"bond": "C-N", "radicals_formed": "[CH2]c1cc(C(C)C)oc1SC + [NH2]", "bond_dissociation_enthalpy_kcal_per_mol": 72.9}
{"bond": "C-S", "radicals_formed": "[CH3] + CC(C)c1cc(CN)c([S])o1", "bond_dissociation_enthalpy_kcal_per_mol": 57.3}

CSc1oc(C(C)C)cc1NC(C)=O

{"bond": "C-H", "radicals_formed": "CSc1oc(C(C)C)[c]c1NC(C)=O + [H]", "bond_dissociation_enthalpy_kcal_per_mol": 120.5}
{"bond": "C-N", "radicals_formed": "CSc1[c]cc(C(C)C)o1 + CC([NH])=O", "bond_dissociation_enthalpy_kcal_per_mol": 117.5}
{"bond": "C-C", "radicals_formed": "CSc1o[c]cc1NC(C)=O + C[CH]C", "bond_dissociation_enthalpy_kcal_per_mol": 110.5}
{"bond": "C-H", "radicals_formed": "[CH2]C(C)c1cc(NC(C)=O)c(SC)o1 + [H]", "bond_dissociation_enthalpy_kcal_per_mol": 102.5}
{"bond": "C-H", "radicals_formed": "[CH2]C(=O)Nc1cc(C(C)C)oc1SC + [H]", "bond_dissociation_enthalpy_kcal_per_mol": 97.8}
{"bond": "C-S", "radicals_formed": "C[S] + CC(=O)Nc1[c]oc(C(C)C)c1", "bond_dissociation_enthalpy_kcal_per_mol": 97.7}
{"bond": "C-H", "radicals_formed": "[CH2]Sc1oc(C(C)C)cc1NC(C)=O + [H]", "bond_dissociation_enthalpy_kcal_per_mol": 96.1}
{"bond": "N-H", "radicals_formed": "CSc1oc(C(C)C)cc1[N]C(C)=O + [H]", "bond_dissociation_enthalpy_kcal_per_mol": 90.5}
{"bond": "C-C", "radicals_formed": "CSc1oc(C(C)C)cc1N[C]=O + [CH3]", "bond_dissociation_enthalpy_kcal_per_mol": 88.9}
{"bond": "C-H", "radicals_formed": "CSc1oc([C](C)C)cc1NC(C)=O + [H]", "bond_dissociation_enthalpy_kcal_per_mol": 85.0}
{"bond": "C-N", "radicals_formed": "CSc1oc(C(C)C)cc1[NH] + C[C]=O", "bond_dissociation_enthalpy_kcal_per_mol": 80.7}
{"bond": "C-C", "radicals_formed": "C[CH]c1cc(NC(C)=O)c(SC)o1 + [CH3]", "bond_dissociation_enthalpy_kcal_per_mol": 73.0}
{"bond": "C-S", "radicals_formed": "[CH3] + CC(=O)Nc1cc(C(C)C)oc1[S]", "bond_dissociation_enthalpy_kcal_per_mol": 52.6}